Geometry (calculated, isolated molecules, Å, at the energy minimum)

CC(C)c1cc(CN)no1, C7H12N2O

22
CC(C)c1cc(CN)no1 C7H12N2O
C 0.347 -2.863 0.055
H -1.005 0.918 -0.816
C -0.137 0.710 -0.218
N 1.503 0.985 1.313
H 0.362 -3.814 -0.476
H 1.554 -1.853 -1.394
H -1.479 -1.533 -1.568
H -1.660 3.933 1.592
H -0.312 -0.883 -2.724
H -0.624 -2.757 0.540
H 0.298 3.619 0.340
O 1.616 -0.268 0.709
C -0.492 -1.682 -2.006
H 0.677 3.225 2.015
C 0.578 -1.711 -0.924
H -1.622 2.422 2.185
C 0.067 2.934 1.156
C 0.468 1.555 0.752
N -1.377 2.986 1.382
H -0.503 -2.629 -2.543
C 0.627 -0.410 -0.196
H 1.114 -2.883 0.826

Rotational constants (GHz): 2.761, 0.751, 0.654

CC(C)c1cc(CO)on1, C7H11NO2

21
CC(C)c1cc(CO)on1 C7H11NO2
H 2.059 0.816 -1.286
H 3.034 0.986 1.659
O -1.888 -2.751 -1.354
H 2.755 2.252 -0.536
H 0.318 -1.248 -0.758
H 0.949 2.254 1.173
H 1.168 2.339 -1.309
C -1.720 -0.725 -0.204
H -3.401 -1.320 -1.341
C -2.658 -1.775 -0.680
O -2.268 0.305 0.456
H -2.477 -3.447 -1.647
C -0.135 0.652 0.389
C -0.379 -0.580 -0.289
H 2.335 -0.461 0.933
N -1.244 1.185 0.833
H -3.184 -2.200 0.179
H 1.638 0.205 2.411
C 1.825 1.711 -0.710
C 1.173 1.341 0.620
C 2.099 0.464 1.460

Rotational constants (GHz): 2.601, 0.752, 0.670

CC(C)c1cc(N(C)C)on1, C8H14N2O

25
CC(C)c1cc(N(C)C)on1 C8H14N2O
H -1.002 -3.618 1.039
C -2.145 -2.012 -0.952
H -1.627 -2.575 2.329
H 0.247 2.919 -1.063
O -0.234 -0.728 1.804
H -3.048 -2.617 -0.958
H 0.239 3.423 0.628
C 2.592 1.433 -0.967
N 0.743 0.296 1.782
C 0.746 0.743 0.552
C -1.782 -2.896 1.305
H -2.752 -3.380 1.230
H 3.292 2.233 -1.206
H -2.355 -1.078 -1.467
C -0.186 0.059 -0.275
H 3.161 0.543 -0.705
C -0.767 -0.836 0.579
N -1.778 -1.740 0.422
H -0.381 0.205 -1.320
H -1.357 -2.546 -1.495
H 2.275 2.067 1.060
C 1.672 1.856 0.176
H 2.013 1.214 -1.865
C 0.879 3.108 -0.194
H 1.555 3.926 -0.441

Rotational constants (GHz): 2.458, 0.601, 0.545

CC(C)c1cc(N)no1, C6H10N2O

19
CC(C)c1cc(N)no1 C6H10N2O
N 0.724 -0.334 2.195
C -0.602 -0.226 -1.184
H -0.475 0.641 -1.833
C 0.069 -1.436 -1.833
H -2.577 -0.688 -1.926
H 1.130 -1.256 -1.999
O 0.048 -0.821 1.064
H -2.246 -1.329 -0.314
H -0.033 -2.312 -1.194
H -2.580 0.390 -0.525
H -0.399 -1.654 -2.792
N 1.738 1.693 2.792
C 0.065 0.118 0.104
C 1.102 0.876 1.872
H 0.879 2.145 0.021
C -2.095 -0.475 -0.973
C 0.715 1.222 0.546
H 2.076 1.181 3.591
H 2.459 2.266 2.388

Rotational constants (GHz): 4.177, 0.946, 0.925